Reaction energies (calculated, isolated molecules, 298.15 K, ±0.6 kcal/mol)

reaction	type	ΔH (kcal/mol)	ΔG (kcal/mol)
C=CCOC1CCCN1 + C -> C=C + CCOC1CCCN1	exchange of groups with methane	3.9	2.8
C=CCOC1CCCN1 + ClCl -> C=CCOC1CC(Cl)CN1 + Cl	chlorination of a saturated carbon	-29.9	-29.6
NC(=O)CC#CCF + ClCl -> NC(=O)C(Cl)C#CCF + Cl	chlorination of a saturated carbon	-22.4	-21.8
NC(=O)CC#CCF + O -> N + O=C(O)CC#CCF	hydrolysis of the C(=O)-N bond	3.9	4.1
CN(CN)C(=O)CC#N + O -> CNCN + N#CCC(=O)O	hydrolysis of the C(=O)-N bond	9.2	7.6
CN(CN)C(=O)CC#N + O -> CN(CN)C(=O)CC(N)=O	addition of water to the C≡N bond	-20.9	-9.9
CC(=N)OCC(=O)O + CO -> COC(=O)COC(C)=N + O	esterification with methanol	-5.1	-3.8
CC(=N)OCC(=O)O + ClCl -> CC(=N)OC(Cl)C(=O)O + Cl	chlorination of a saturated carbon	-25.5	-24.9
NC1CCC1CC=NO + [H][H] -> CCC(N)CCC=NO	opening of the four-membered ring with hydrogen	-32.0	-25.1
NC1CCC1CC=NO + C -> C=NO + CCC1CCC1N	exchange of groups with methane	7.4	5.1
OC1CCN=N1 + ClCl -> OC1N=NCC1Cl + Cl	chlorination of a saturated carbon	-28.0	-26.9
OC1CCN=N1 -> O=C1CCN=N1 + [H][H]	loss of hydrogen from the alcohol	14.7	5.9
CSCC(C)CN(C)C + ClCl -> CSC(Cl)C(C)CN(C)C + Cl	chlorination of a saturated carbon	-31.0	-30.3
CSCC(C)CN(C)C + OO -> CC(CN(C)C)CS(C)=O + O	oxidation of the sulfur atom with hydrogen peroxide	-53.5	-51.8
C=CCC=CCC(C)C + O -> C=CCCC(O)CC(C)C	addition of water to the C=C bond	-9.2	2.4
C=CCC=CCC(C)C + C=CC=C -> CC(C)CC=CCC1CC=CCC1	Diels-Alder reaction with 1,3-butadiene	-40.0	-25.1